Acidities (computed, gas phase, 298.15 K, from a machine-learned potential, ±0.02 eV)

N#CC(N)(CCF)C(F)F:

| ion formed | atom | deprotonation enthalpy (eV) |
| --- | --- | --- |
| N#CC([NH-])(CCF)C(F)F | N | 15.690 |

N#CC(N)(CCO)C1CO1:

| ion formed | atom | deprotonation enthalpy (eV) |
| --- | --- | --- |
| N#CC(N)(CC[O-])C1CO1 | O | 15.473 |
| N#CC([NH-])(CCO)C1CO1 | N | 15.603 |

N#CC(N)(CCO)Cc1ccncc1:

| ion formed | atom | deprotonation enthalpy (eV) |
| --- | --- | --- |
| N#CC(N)(CC[O-])Cc1ccncc1 | O | 15.432 |
| N#CC([NH-])(CCO)Cc1ccncc1 | N | 15.599 |